## Calculated binding of pairs of molecules (isolated molecules, best geometry found, against the relaxed molecules far apart, ±0.4 kJ/mol)

pair,interaction energy (kJ/mol)
O=C=NCF with c1ccccc1 (benzene),-21
C=CP(C)C with FC(F)F (fluoroform),-14
BrCCCBr with CC(C)=O (acetone),-23